Isomers (computed, isolated molecules, 298.15 K)

**C10H10F3NO2 (±0.011 eV)**

isomer: ΔH relative to the lowest isomer listed (eV)
- Cc1ccc(C/C(=N\O)OC(F)(F)F)cc1: 0.000
- Cc1ccc(C/C(=N/O)OC(F)(F)F)cc1: 0.047

**C9H9NO3S (±0.01 eV)**

- C[S@@](=O)/C=C/c1ccc([N+](=O)[O-])cc1: 0.000
- C[S@@](=O)/C=C\c1ccc([N+](=O)[O-])cc1: 0.182

**C12H13N3OS (±0.03 eV)**

- CCc1ncc(NC(=O)Nc2ccccc2)s1: 0.000
- CC(=O)Nc1c[nH]nc1SCc1ccccc1: 0.481
- CNc1cc(C(=O)Nc2ccccc2)sc1N: 0.531
- O/N=C/c1n[nH]c2ccc3c(c12)CCSCC3: 2.329

**C12H18O2Si (±0.011 eV)**

- C[Si](C)(C)[C@@H](O)/C=C\Oc1ccccc1: 0.000
- C[Si](C)(C)[C@@H](O)/C=C/Oc1ccccc1: 0.032

**C12H11NO2 (±0.011 eV)**

- C#CCCC(=O)/C=C(\O)c1ccncc1: 0.000
- C#CCCC(=O)/C=C(/O)c1ccncc1: 0.571

**C14H16OS (±0.011 eV)**

- C[S@@](=O)/C=C/C=C/C=C/Cc1ccccc1: 0.000
- C[S@@](=O)/C=C/C=C\C=C\Cc1ccccc1: 0.041
- C[S@@](=O)\C=C/C=C/C=C/Cc1ccccc1: 0.094
- C[S@@](=O)/C=C/C=C\C=C/Cc1ccccc1: 0.116